Conformers, calculated (gas phase, atoms numbered as in the SMILES, hydrogens last, ±0.1 kcal/mol)

CC(C)c1cc(SCCO)n(C(=O)c2ccccn2)n1

| conformer | shape | relative energy (kcal/mol) |
| --- | --- | --- |
| 1 | C1-C2-C4-C5 58°; C5-C6-S7-C8 3°; C6-S7-C8-C9 -81°; S7-C8-C9-O10 -60°; C8-C9-O10-H33 60° | 0.00 |
| 2 | C1-C2-C4-C5 -122°; C5-C6-S7-C8 -15°; C6-S7-C8-C9 -74°; S7-C8-C9-O10 -60°; C8-C9-O10-H33 58° | 0.15 |
| 3 | C1-C2-C4-C5 -64°; C5-C6-S7-C8 -1°; C6-S7-C8-C9 -80°; S7-C8-C9-O10 -60°; C8-C9-O10-H33 60° | 0.24 |
| 4 | C1-C2-C4-C5 -168°; C5-C6-S7-C8 110°; C6-S7-C8-C9 -62°; S7-C8-C9-O10 -59°; C8-C9-O10-H33 49° | 0.51 |
| 5 | C1-C2-C4-C5 58°; C5-C6-S7-C8 -105°; C6-S7-C8-C9 -151°; S7-C8-C9-O10 76°; C8-C9-O10-H33 -25°; hydrogen bond O10-H···O13 2.07 Å | 1.28 |

COc1cc(Sc2cncc(C(F)F)n2)cnn1

| conformer | shape | relative energy (kcal/mol) |
| --- | --- | --- |
| 1 | C1-O2-C3-C4 179°; C4-C5-S6-C7 -118°; C5-S6-C7-C8 -172°; C10-C11-C12-F13 -91° | 0.00 |
| 2 | C1-O2-C3-C4 178°; C4-C5-S6-C7 -116°; C5-S6-C7-C8 -174°; C10-C11-C12-F13 22° | 0.01 |
| 3 | C1-O2-C3-C4 179°; C4-C5-S6-C7 -119°; C5-S6-C7-C8 -174°; C10-C11-C12-F13 53° | 0.13 |
| 4 | C1-O2-C3-C4 179°; C4-C5-S6-C7 -119°; C5-S6-C7-C8 -177°; C10-C11-C12-F13 -52° | 0.17 |
| 5 | C1-O2-C3-C4 180°; C4-C5-S6-C7 -79°; C5-S6-C7-C8 -179°; C10-C11-C12-F13 -98° | 0.44 |